# Reaction thermochemistry (calculated, gas phase, 298.15 K, ±0.6 kcal/mol)

reaction: type; ΔH (kcal/mol); ΔG (kcal/mol)
- NNC1CC(Cl)CO1 + Cl (hydrogen chloride) → NNC1CCCO1 + ClCl (chlorine): reverse of the chlorination of a saturated carbon; 30.5; 29.7
- NNC1OCCC1Cl + Cl (hydrogen chloride) → NNC1CCCO1 + ClCl (chlorine): reverse of the chlorination of a saturated carbon; 30.3; 29.4